Reaction thermochemistry (computed, isolated molecules, 298.15 K, ±0.5 to 1 kcal/mol)

reaction: type | heat of reaction (kcal/mol) | Gibbs energy of reaction (kcal/mol)
- CC=CCOCCC → CC#CCOCCC + hydrogen, [H][H]: reverse of the hydrogenation of the C#C bond to C=C | 40.0 | 30.4
- COc1ccc2ccccc2c1 + Cc1cc(F)c[nH]1 → Fc1c[nH]c(COc2ccc3ccccc3c2)c1 + methane, C: reverse of the exchange of groups with methane | -4.6 | -1.1
- CCOCN(CCl)c1cncc2ncc3[nH]cnc3c12 + hydrogen chloride, Cl → CCOCN(C)c1cncc2ncc3[nH]cnc3c12 + chlorine, ClCl: reverse of the chlorination of a saturated carbon | 31.0 | 30.2
- O=C(C=CC(O)F)CO → O=CC(=O)C=CC(O)F + hydrogen, [H][H]: reverse of the hydrogenation of the C=O bond | 24.3 | 15.3
- O=C(CCl)Nc1cc(C(F)(F)F)ccc1Cl + hydrogen chloride, Cl → O=C(CCl)Nc1cccc(C(F)(F)F)c1 + chlorine, ClCl: reverse of the chlorination of the aromatic ring | 29.1 | 28.4
- C#CC(Cl)C1C=C(CF)C1 + hydrogen chloride, Cl → C#CCC1C=C(CF)C1 + chlorine, ClCl: reverse of the chlorination of a saturated carbon | 27.4 | 26.8
- Clc1n[nH]c(Cl)n1 + hydrogen bromide, Br → Clc1n[nH]c(Br)n1 + hydrogen chloride, Cl: reverse of the exchange of bromine for chlorine | -0.8 | -0.9
- C=Cc1ccnc(Oc2ccccc2[N+](=O)[O-])n1 + water, O → C=Cc1ccnc(Oc2ccccc2)n1 + nitric acid, O[N+](=O)[O-]: reverse of the nitration of the aromatic ring with nitric acid | 27.1 | 24.9
- C=C(C)C1OOCCC1O → C=C(C)C1C=CCOO1 + water, O: reverse of the addition of water to the C=C bond | 11.6 | -0.3
- COCOC1(O)CCCC([N+](=O)[O-])N1 + hydrogen chloride, Cl → COCOC1(Cl)CCCC([N+](=O)[O-])N1 + water, O: reverse of the exchange of chlorine for hydroxyl | -0.7 | -1.7